## Reaction enthalpies from bond strengths (calculated, gas phase, 298.15 K, bond dissociation enthalpies in kJ/mol, ±2 kJ/mol)

Fc1ccc2ccc(C(F)(F)F)cc2n1 + hydrogen chloride (Cl) -> FC(F)(F)c1ccc2ccc(Cl)nc2c1 + hydrogen fluoride (F); broken C-F in Fc1ccc2ccc(C(F)(F)F)cc2n1 527, Cl-H in hydrogen chloride (Cl) 431; formed C-Cl in FC(F)(F)c1ccc2ccc(Cl)nc2c1 386, F-H in hydrogen fluoride (F) 570; ΔH 958 - 956 = 2 kJ/mol

N#CCNC(=S)NCCO + hydrogen peroxide (OO) -> N#CO + OCCNC(=S)NCO; broken C-C in N#CCNC(=S)NCCO 459, O-O in hydrogen peroxide (OO) 210; formed C-O in N#CO 492, C-O in OCCNC(=S)NCO 386; ΔH 669 - 878 = -209 kJ/mol